Distorted molecules: computed positions (Å), displacements from the relaxed shape (Å), forces (eV/Å, ±0.009) and work on the way back, half of force times distance (eV); atoms in the order of the SMILES, hydrogens last

C1C[C@@H]2[C@H](C1)[C@H]2[C@@H]1CO1

atom  x (Å)   y (Å)   z (Å)   dx (Å)  dy (Å)  dz (Å)  Fx (eV/Å)  Fy (eV/Å)  Fz (eV/Å)  work (eV)
C1    -0.562  -0.362  -2.242  -0.038  -0.142  -0.056  0.520      5.610      2.165      0.469
C2    0.856   0.309   -1.552  0.028   0.028   0.100   -0.070     -6.177     -3.376     0.256
C3    0.675   -0.031  -0.108  -0.127  0.017   0.066   15.041     -2.601     -6.525     1.193
C4    -0.397  -1.178  0.029   -0.131  -0.088  -0.022  3.835      -1.104     4.181      0.249
C5    -0.947  -1.389  -1.182  -0.049  0.021   0.104   6.279      -2.304     -7.547     0.570
C6    -0.462  0.142   0.362   -0.017  -0.166  -0.218  -7.054     5.544      13.665     1.890
C7    -0.279  0.586   2.088   0.086   0.061   0.037   -7.229     -3.606     -2.605     0.469
C8    0.761   1.381   2.513   0.097   0.009   -0.140  0.438      5.228      5.450      0.337
O9    0.766   0.047   2.750   0.011   0.102   0.027   1.821      -3.298     0.550      0.151
H10   -0.463  -0.480  -3.323  0.016   0.014   -0.084  -0.076     -0.985     0.460      0.027
H11   -1.281  0.561   -2.132  -0.006  -0.003  -0.037  0.937      -1.577     -0.394     -0.007
H12   1.786   -0.457  -2.151  0.139   -0.191  -0.028  -2.369     2.695      2.007      0.450
H13   0.911   1.307   -1.819  -0.069  -0.035  0.034   0.529      1.930      -0.479     0.060
H14   1.999   -0.106  0.281   0.275   -0.008  -0.106  -4.520     0.199      0.159      0.631
H15   -0.032  -1.888  0.766   0.075   -0.014  -0.010  -0.718     -0.212     -0.257     0.024
H16   -1.845  -1.596  -1.286  0.131   -0.038  -0.057  -8.691     -1.575     -0.206     0.533
H17   -0.473  -2.237  -1.682  -0.015  0.094   -0.008  0.102      -0.920     0.393      0.046
H18   -1.129  0.845   0.171   0.044   -0.097  0.082   -3.079     2.691      -1.787     0.272
H19   -1.393  0.363   2.724   -0.095  -0.044  0.130   3.165      1.279      -1.928     0.304
H20   1.560   1.843   2.018   0.167   0.005   0.015   0.791      0.208      -1.430     -0.056
H21   0.568   1.978   3.553   0.090   0.115   -0.047  0.349      -1.024     -2.494     -0.015

Sum of the work: 7.851 eV. Energy above the relaxed shape: 8.356 eV

CC(=O)Oc1ccc(N(C)C)s1

atom  x (Å)   y (Å)   z (Å)   dx (Å)  dy (Å)  dz (Å)  Fx (eV/Å)  Fy (eV/Å)  Fz (eV/Å)  work (eV)
C1    -4.128  -1.463  -1.903  0.060   -0.017  -0.057  -1.522     3.737      1.931      0.132
C2    -2.777  -0.863  -1.790  0.032   0.006   -0.008  0.391      -0.430     -3.100     -0.017
O3    -2.002  -0.769  -2.734  0.024   0.018   -0.053  -0.754     0.024      1.566      0.050
O4    -2.575  -0.461  -0.555  -0.016  -0.036  -0.049  1.808      0.751      1.742      0.071
C5    -1.298  0.066   -0.271  0.014   -0.026  -0.032  0.097      1.906      -0.562     0.015
C6    -0.715  1.222   -0.807  -0.035  0.072   -0.013  1.178      -3.424     2.547      0.160
C7    0.611   1.365   -0.273  -0.004  0.008   -0.048  0.616      0.117      0.703      0.018
C8    0.988   0.439   0.723   0.065   -0.011  -0.030  -5.616     1.453      -4.997     0.116
N9    1.933   0.447   1.569   -0.103  0.035   -0.019  7.664      0.184      3.413      0.424
C10   3.042   1.432   1.210   -0.013  0.047   -0.040  0.114      -4.393     2.745      0.159
C11   2.627   -0.858  1.825   0.049   0.053   -0.026  -4.232     -1.886     0.717      0.163
S12   -0.298  -0.645  0.938   0.073   0.046   -0.045  -1.477     -1.586     0.158      0.094
H13   -4.186  -2.278  -1.282  0.049   0.053   -0.069  -0.101     -2.143     1.299      0.104
H14   -4.355  -1.682  -2.882  0.064   0.027   -0.012  -0.540     -0.456     -2.005     0.011
H15   -4.922  -0.712  -1.424  -0.014  0.015   0.039   1.653      -1.441     -1.248     0.047
H16   -1.085  1.715   -1.622  0.011   -0.025  -0.027  -0.905     1.312      -1.691     -0.001
H17   1.276   2.190   -0.509  0.000   0.041   0.025   -0.273     -0.100     -0.165     0.004
H18   3.399   1.171   0.272   -0.089  -0.039  0.016   0.991      -0.420     -1.837     0.051
H19   2.659   2.342   1.203   0.031   -0.043  -0.072  -1.586     4.170      0.069      0.117
H20   3.813   1.313   1.999   -0.033  -0.017  0.006   -0.442     0.265      -0.677     -0.003
H21   2.966   -1.372  0.900   -0.047  -0.004  -0.053  0.147      0.552      0.551      0.019
H22   1.756   -1.580  2.295   -0.042  -0.013  0.065   2.124      1.510      -1.194     0.093
H23   3.328   -0.783  2.628   -0.020  0.044   0.014   0.665      0.298      0.035      0.000

Sum of the work: 1.826 eV. Energy above the relaxed shape: 1.811 eV

O=N[C@@H](CO)Cc1ccc(C(F)(F)F)cc1

atom  x (Å)   y (Å)   z (Å)   dx (Å)  dy (Å)  dz (Å)  Fx (eV/Å)  Fy (eV/Å)  Fz (eV/Å)  work (eV)
O1    -4.061  1.883   -0.979  0.013   -0.010  0.007   -1.258     0.943      0.774      0.010
N2    -3.342  1.160   -1.587  -0.026  -0.016  0.010   1.040      -0.789     -0.895     0.012
C3    -1.962  1.115   -1.039  -0.024  0.008   -0.019  0.854      -0.595     0.690      0.019
C4    -1.726  2.098   0.113   -0.047  -0.016  0.027   2.454      0.442      -0.999     0.075
O5    -2.345  1.796   1.317   0.001   -0.001  0.025   -1.764     0.078      0.090      0.000
C6    -1.759  -0.373  -0.586  -0.011  -0.018  0.013   1.581      2.035      0.629      0.023
C7    -0.282  -0.655  -0.271  0.039   -0.009  -0.044  -2.822     0.409      2.041      0.102
C8    0.103   -0.544  1.083   -0.008  -0.038  -0.009  0.900      0.431      -0.077     0.011
C9    1.438   -0.750  1.427   0.004   0.005   -0.006  -1.838     0.024      -0.692     0.002
C10   2.318   -1.125  0.445   -0.018  0.021   -0.006  1.967      -0.209     1.336      0.024
C11   3.769   -1.354  0.829   -0.006  0.025   0.029   -0.442     -0.769     -0.747     0.019
F12   4.509   -0.271  0.615   -0.010  0.009   0.023   0.216      0.234      0.231      -0.003
F13   4.297   -2.337  0.063   -0.021  0.016   0.002   0.009      0.245      0.287      -0.002
F14   3.919   -1.734  2.103   -0.015  -0.019  0.019   -0.019     0.291      -0.194     0.004
C15   1.937   -1.284  -0.836  0.015   0.002   0.033   -0.653     -0.506     -3.058     0.056
C16   0.589   -1.071  -1.213  -0.009  -0.035  -0.012  2.008      -0.093     0.014      0.007
H17   -1.262  1.337   -1.886  0.025   0.023   -0.012  -0.640     -0.173     0.582      0.013
H18   -1.938  3.096   -0.266  0.012   -0.017  -0.003  -0.397     0.219      0.188      0.005
H19   -0.599  2.141   0.308   0.015   0.026   -0.002  -1.456     -0.331     -0.165     0.015
H20   -3.309  1.971   1.180   -0.034  -0.021  0.027   1.278      -0.246     0.279      0.015
H21   -2.058  -0.942  -1.387  0.002   0.053   0.038   -0.774     -1.613     -1.820     0.078
H22   -2.406  -0.558  0.256   -0.004  -0.002  0.007   -0.028     -0.100     0.319      -0.001
H23   -0.567  -0.199  1.869   0.029   -0.003  0.020   -0.161     -0.190     -0.441     0.006
H24   1.727   -0.661  2.428   -0.034  -0.006  -0.029  0.527      0.132      1.239      0.027
H25   2.636   -1.596  -1.644  0.010   0.006   -0.019  -0.426     0.245      0.959      0.011
H26   0.292   -1.189  -2.229  0.020   -0.030  -0.003  -0.154     -0.116     -0.572     -0.001

Sum of the work: 0.528 eV. Energy above the relaxed shape: 0.521 eV

CC(=O)NC[C@@H](CO)OC(C)=O

atom  x (Å)   y (Å)   z (Å)   dx (Å)  dy (Å)  dz (Å)  Fx (eV/Å)  Fy (eV/Å)  Fz (eV/Å)  work (eV)
C1    2.800   -1.304  -1.108  0.066   -0.001  0.013   -3.564     -0.903     1.149      0.110
C2    1.804   -0.353  -0.326  -0.061  0.008   -0.002  3.786      -3.130     -4.452     0.124
O3    1.880   -0.237  0.807   -0.055  0.057   -0.084  0.856      -0.094     8.784      0.395
N4    1.057   0.428   -0.985  0.027   0.008   0.071   -2.642     1.275      -9.147     0.355
C5    0.204   1.403   -0.506  0.043   -0.001  -0.057  -1.492     1.082      2.829      0.113
C6    -1.199  0.843   -0.113  0.021   -0.009  0.010   -0.134     -0.594     -0.348     0.000
C7    -1.929  0.125   -1.272  -0.036  -0.078  0.042   -0.475     5.038      -0.376     0.196
O8    -1.787  1.108   -2.452  0.027   -0.011  -0.054  -0.096     -1.324     2.119      0.051
O9    -1.040  -0.246  0.875   0.083   -0.045  0.033   -0.791     1.552      -1.706     0.096
C10   -0.908  0.173   2.136   -0.035  -0.019  0.023   0.719      1.668      -0.984     0.040
C11   -0.523  -0.972  2.912   0.036   0.012   -0.069  -2.083     -2.058     3.103      0.157
O12   -0.971  1.339   2.473   -0.082  -0.004  0.013   -0.228     -0.977     -0.023     -0.011
H13   2.459   -1.372  -2.121  0.055   0.047   0.031   -0.017     -0.297     -0.701     0.018
H14   3.733   -0.829  -1.100  -0.020  0.091   0.017   1.477      0.109      0.419      0.006
H15   2.658   -2.324  -0.602  -0.080  -0.053  0.027   0.928      1.560      -0.755     0.089
H16   0.984   0.318   -2.056  -0.021  0.015   -0.004  0.392      -0.037     2.527      0.009
H17   0.701   1.721   0.445   0.074   -0.029  -0.025  -0.794     0.351      -0.627     0.027
H18   0.034   2.244   -1.193  -0.014  0.001   -0.064  0.398      -0.452     0.191      0.009
H19   -1.796  1.684   0.263   0.035   0.023   -0.013  0.143      -0.514     0.189      0.005
H20   -2.988  -0.056  -1.062  -0.060  -0.027  -0.001  0.403      -0.056     -0.013     0.011
H21   -1.384  -0.681  -1.526  -0.009  0.049   0.021   1.410      -3.068     -0.787     0.090
H22   -2.413  0.791   -3.088  -0.007  -0.031  0.002   -0.390     -0.097     -0.549     -0.002
H23   0.476   -1.282  2.780   0.007   -0.007  0.016   1.109      -0.127     -0.636     0.001
H24   -0.631  -0.689  3.965   0.020   0.015   -0.058  0.105      -0.184     -0.114     -0.003
H25   -1.215  -1.870  2.761   -0.004  -0.049  0.017   0.978      1.277      -0.093     0.034

Sum of the work: 1.919 eV. Energy above the relaxed shape: 1.895 eV